Computed tautomers (isolated molecules, 298.15 K, machine-learned potential, ±0.02 eV):

tautomer A: tautomer B; ΔH (A to B) (eV); ΔG (A to B) (eV)
CC(=O)ONCc1ccc(C#N)cc1: C=C(O)ONCc1ccc(C#N)cc1; 1.116; 1.149
CC(=O)ONCc1ccc(Cl)cc1: C=C(O)ONCc1ccc(Cl)cc1; 1.114; 1.144
CC(=O)ONCc1ccc(N)cc1: C=C(O)ONCc1ccc(N)cc1; 1.098; 1.111
CC(=O)ONCc1ccc([N+](=O)[O-])cc1: C=C(O)ONCc1ccc([N+](=O)[O-])cc1; 1.120; 1.151
CC(=O)ONCc1ccco1: C=C(O)ONCc1ccco1; 1.127; 1.146
CC(=O)ONCc1cccs1: C=C(O)ONCc1cccs1; 1.117; 1.131